# Computed bond lengths and angles (isolated molecules, atoms numbered as in the SMILES, hydrogens last)

## NS(=O)(=O)c1cccc(NC(=O)N[C@@H]2CNCC[C@H]3OCN[C@@H]23)c1

| bond | length (Å) |
| --- | --- |
| N1-S2 | 1.643 |
| S2=O3 | 1.427 |
| S2=O4 | 1.428 |
| S2-C5 | 1.764 |
| C5:C6 | 1.390 |
| C6:C7 | 1.389 |
| C7:C8 | 1.390 |
| C8:C9 | 1.397 |
| C9-N10 | 1.403 |
| N10-C11 | 1.386 |
| C11=O12 | 1.219 |
| C11-N13 | 1.364 |
| N13-C14 | 1.462 |
| C14-C15 | 1.543 |
| C15-N16 | 1.458 |
| N16-C17 | 1.459 |
| C17-C18 | 1.527 |
| C18-C19 | 1.513 |
| C19-O20 | 1.427 |
| O20-C21 | 1.418 |
| C21-N22 | 1.446 |
| N22-C23 | 1.477 |
| C9:C24 | 1.395 |
| C24:C5 | 1.387 |
| C23-C14 | 1.519 |
| C23-C19 | 1.562 |

| angle | value (degrees) |
| --- | --- |
| N1-S2-O3 | 107.2 |
| N1-S2-O4 | 107.3 |
| N1-S2-C5 | 103.6 |
| O3-S2-O4 | 122.4 |
| O3-S2-C5 | 107.5 |
| O4-S2-C5 | 107.4 |
| S2-C5-C6 | 119.4 |
| S2-C5-C24 | 118.8 |
| C6-C5-C24 | 121.8 |
| C5-C6-C7 | 118.3 |
| C6-C7-C8 | 120.9 |
| C7-C8-C9 | 120.3 |
| C8-C9-N10 | 122.1 |
| C8-C9-C24 | 119.2 |

## O=C(O)C(=O)CCCl

| bond | length (Å) |
| --- | --- |
| O1=C2 | 1.198 |
| C2-O3 | 1.330 |
| C2-C4 | 1.536 |
| C4=O5 | 1.210 |
| C4-C6 | 1.499 |
| C6-C7 | 1.510 |
| C7-Cl8 | 1.784 |

| angle | value (degrees) |
| --- | --- |
| O1-C2-O3 | 124.4 |
| O1-C2-C4 | 122.6 |
| O3-C2-C4 | 113.0 |
| C2-C4-O5 | 118.3 |
| C2-C4-C6 | 116.8 |
| O5-C4-C6 | 124.9 |
| C4-C6-C7 | 112.8 |
| C6-C7-Cl8 | 110.6 |

## NC(=O)[C@@H](Cc1ccccc1)c1ccccc1

| bond | length (Å) |
| --- | --- |
| N1-C2 | 1.364 |
| C2=O3 | 1.215 |
| C2-C4 | 1.525 |
| C4-C5 | 1.536 |
| C5-C6 | 1.503 |
| C6:C7 | 1.394 |
| C7:C8 | 1.391 |
| C8:C9 | 1.390 |
| C9:C10 | 1.391 |
| C10:C11 | 1.390 |
| C4-C12 | 1.512 |
| C12:C13 | 1.392 |
| C13:C14 | 1.392 |
| C14:C15 | 1.389 |
| C15:C16 | 1.392 |
| C16:C17 | 1.389 |
| C11:C6 | 1.395 |
| C17:C12 | 1.396 |

| angle | value (degrees) |
| --- | --- |
| N1-C2-O3 | 122.4 |
| N1-C2-C4 | 114.4 |
| O3-C2-C4 | 123.1 |
| C2-C4-C5 | 110.5 |
| C2-C4-C12 | 110.1 |
| C5-C4-C12 | 111.7 |
| C4-C5-C6 | 111.3 |
| C5-C6-C7 | 121.1 |
| C5-C6-C11 | 120.4 |
| C7-C6-C11 | 118.5 |
| C6-C7-C8 | 120.8 |
| C7-C8-C9 | 120.2 |
| C8-C9-C10 | 119.6 |
| C9-C10-C11 | 120.0 |

## COCOB(O)O

| bond | length (Å) |
| --- | --- |
| C1-O2 | 1.416 |
| O2-C3 | 1.385 |
| C3-O4 | 1.415 |
| O4-B5 | 1.366 |
| B5-O6 | 1.362 |
| B5-O7 | 1.366 |

| angle | value (degrees) |
| --- | --- |
| C1-O2-C3 | 112.7 |
| O2-C3-O4 | 111.9 |
| C3-O4-B5 | 120.0 |
| O4-B5-O6 | 120.8 |
| O4-B5-O7 | 119.3 |
| O6-B5-O7 | 119.8 |

## OB(O)[C@@H]1CCC[C@@]23CCC[C@@]2(S)OCO[C@H]13

| bond | length (Å) |
| --- | --- |
| O1-B2 | 1.360 |
| B2-O3 | 1.364 |
| B2-C4 | 1.584 |
| C4-C5 | 1.557 |
| C5-C6 | 1.543 |
| C6-C7 | 1.561 |
| C7-C8 | 1.547 |
| C8-C9 | 1.537 |
| C9-C10 | 1.568 |
| C10-C11 | 1.558 |
| C11-C12 | 1.513 |
| C12-S13 | 1.872 |
| C12-O14 | 1.404 |
| O14-C15 | 1.432 |
| C15-O16 | 1.415 |
| O16-C17 | 1.430 |
| C17-C4 | 1.511 |
| C12-C8 | 1.543 |
| C17-C8 | 1.535 |

| angle | value (degrees) |
| --- | --- |
| O1-B2-O3 | 118.4 |
| O1-B2-C4 | 123.3 |
| O3-B2-C4 | 118.3 |
| B2-C4-C5 | 114.2 |
| B2-C4-C17 | 114.6 |
| C5-C4-C17 | 105.0 |
| C4-C5-C6 | 113.4 |
| C5-C6-C7 | 115.5 |
| C6-C7-C8 | 109.0 |
| C7-C8-C9 | 105.8 |
| C7-C8-C12 | 115.8 |
| C7-C8-C17 | 101.1 |
| C9-C8-C12 | 100.2 |
| C9-C8-C17 | 128.6 |